Conformers, computed (isolated molecules, atoms numbered as in the SMILES, hydrogens last, ±0.1 kcal/mol)

**O=C1OC[C@H]([C@@H]2CO2)[C@H]1c1ccncc1**

conformer: shape | energy above the lowest (kcal/mol)
1: C4-C5-C6-C7 19°; C5-C9-C10-C11 -97° | 0.00
2: C4-C5-C6-C7 148°; C5-C9-C10-C11 -101° | 0.13
3: C4-C5-C6-C7 -89°; C5-C9-C10-C11 -77° | 0.81
4: C4-C5-C6-C7 144°; C5-C9-C10-C11 -78° | 1.33
5: C4-C5-C6-C7 -87°; C5-C9-C10-C11 9° | 1.70

**O=C1OC[C@H]([C@@H]2CO2)[C@@H]1c1ccncc1**

1: C4-C5-C6-C7 147°; C5-C9-C10-C11 -96° | 0.00
2: C4-C5-C6-C7 147°; C5-C9-C10-C11 -85° | 0.87
3: C4-C5-C6-C7 36°; C5-C9-C10-C11 91° | 1.67
4: C4-C5-C6-C7 30°; C5-C9-C10-C11 -86° | 2.06

**CC(=O)NC(=O)C(=O)C(C)=O**

1: C1-C2-N4-C5 -177°; C2-N4-C5-O6 -179°; N4-C5-C7-O8 -113°; C5-C7-C9-C10 -171° | 0.00
2: C1-C2-N4-C5 180°; C2-N4-C5-O6 180°; N4-C5-C7-O8 110°; C5-C7-C9-C10 172° | 0.03
3: C1-C2-N4-C5 -4°; C2-N4-C5-O6 -1°; N4-C5-C7-O8 17°; C5-C7-C9-C10 -122° | 1.20
4: C1-C2-N4-C5 -1°; C2-N4-C5-O6 -1°; N4-C5-C7-O8 177°; C5-C7-C9-C10 -175°; hydrogen bond N4-H···O11 1.91 Å | 3.05

**O=C(N[C@H](Br)C(=O)O)c1ccccc1**

1: O1-C2-N3-C4 -5°; C2-N3-C4-Br5 -87°; N3-C4-C6-O7 19°; C4-C6-O8-H17 -177°; O1-C2-C9-C10 158° | 0.00
2: O1-C2-N3-C4 1°; C2-N3-C4-Br5 -88°; N3-C4-C6-O7 -3°; C4-C6-O8-H17 -13°; O1-C2-C9-C10 -21° | 2.69
3: O1-C2-N3-C4 11°; C2-N3-C4-Br5 59°; N3-C4-C6-O7 -124°; C4-C6-O8-H17 -4°; O1-C2-C9-C10 157°; hydrogen bond O8-H···O1 1.68 Å | 2.70
4: O1-C2-N3-C4 -8°; C2-N3-C4-Br5 -154°; N3-C4-C6-O7 115°; C4-C6-O8-H17 3°; O1-C2-C9-C10 -23°; hydrogen bond O8-H···O1 1.76 Å | 3.68

**C[Si](C)(C)[C@H]1[C@H](CN)Oc2nc(F)ccc2CC[C@]1(Br)S(N)(=O)=O**

1: C1-Si2-C5-C6 -104°; C5-C6-C7-N8 -68°; C6-C7-N8-H38 171°; C18-C19-S21-N22 58°; C19-S21-N22-H46 -128° | 0.00
2: C1-Si2-C5-C6 38°; C5-C6-C7-N8 169°; C6-C7-N8-H38 -176°; C18-C19-S21-N22 52°; C19-S21-N22-H46 107° | 0.40
3: C1-Si2-C5-C6 70°; C5-C6-C7-N8 -176°; C6-C7-N8-H38 -51°; C18-C19-S21-N22 60°; C19-S21-N22-H46 -132° | 1.42
4: C1-Si2-C5-C6 150°; C5-C6-C7-N8 170°; C6-C7-N8-H38 57°; C18-C19-S21-N22 -72°; C19-S21-N22-H46 -105° | 1.84
5: C1-Si2-C5-C6 25°; C5-C6-C7-N8 160°; C6-C7-N8-H38 -178°; C18-C19-S21-N22 -72°; C19-S21-N22-H46 -107° | 2.15

**C[Si](C)(C)[C@H]1[C@H](CN)Oc2nc(F)ccc2CC[C@@]1(Br)S(N)(=O)=O**

1: C1-Si2-C5-C6 -97°; C5-C6-C7-N8 174°; C6-C7-N8-H38 -57°; C18-C19-S21-N22 -62°; C19-S21-N22-H46 -97° | 0.00
2: C1-Si2-C5-C6 20°; C5-C6-C7-N8 65°; C6-C7-N8-H38 80°; C18-C19-S21-N22 -65°; C19-S21-N22-H46 73° | 0.34
3: C1-Si2-C5-C6 131°; C5-C6-C7-N8 175°; C6-C7-N8-H38 60°; C18-C19-S21-N22 180°; C19-S21-N22-H46 110° | 1.26
4: C1-Si2-C5-C6 134°; C5-C6-C7-N8 59°; C6-C7-N8-H38 -70°; C18-C19-S21-N22 -65°; C19-S21-N22-H46 73° | 1.26
5: C1-Si2-C5-C6 -101°; C5-C6-C7-N8 169°; C6-C7-N8-H38 177°; C18-C19-S21-N22 179°; C19-S21-N22-H46 112° | 2.28